Computed forces (±0.9 kJ/mol/Å), one bond to hydrogen stretched or pressed. Atoms in the order of the SMILES, hydrogens last

molecule,bond,relaxed length (Å),length (Å),"force on H, away from its neighbour (kJ/mol/Å)",energy above the relaxed shape (kJ/mol)
CS[C@H](O)/C=C/C(=O)C(F)F,O4–H16,0.961,1.153,-501.1,60.0
CC(C)(C)/C=C/[Si](C)(C)C,C3–H16,1.090,1.309,-379.0,50.8
C=CCC=C=CC(N)=O,C1–H10,1.082,0.952,643.4,36.9
O=C(COS(=O)(=O)O)NCc1ccccc1,C15–H26,1.081,0.951,645.9,36.9